Proton affinities of CC(=O)OCC(=O)C(O)C(N)=O (computed, gas phase, 298.15 K, from a machine-learned potential, ±0.5 kcal/mol)

ion formed	atom	proton affinity (kcal/mol)
CC(=O)OCC(=O)C(O)C(N)=[OH+]	O	213.0